**Bond strengths, computed (isolated molecules, 298.15 K, ±0.02 eV)**

C=C(C=CN)C(F)(F)F

bond: radicals formed | bond dissociation enthalpy (eV)
- N-H: C=C(C=C[NH])C(F)(F)F + hydrogen atom, [H] | 3.648
- C-C: C=[C]C=CN + F[C](F)F | 4.184
- C-N: [CH]=CC(=C)C(F)(F)F + amino radical, [NH2] | 4.537
- C-H: C=C([C]=CN)C(F)(F)F + hydrogen atom, [H] | 4.608
- C-H: C=C(C=[C]N)C(F)(F)F + hydrogen atom, [H] | 4.680
- C-H: [CH]=C(C=CN)C(F)(F)F + hydrogen atom, [H] | 4.814
- C-F: C=C(C=CN)[C](F)F + fluorine atom, [F] | 5.152
- C-C: C=[C]C(F)(F)F + [CH]=CN | 5.191

C=C(C=CO)S(C)(=O)=O

- C-S: C=[C]C=CO + C[S](=O)=O | 3.151
- C-S: C=C(C=CO)[S](=O)=O + methyl radical, [CH3] | 3.236
- O-H: C=C(C=C[O])S(C)(=O)=O + hydrogen atom, [H] | 3.597
- C-H: [CH2]S(=O)(=O)C(=C)C=CO + hydrogen atom, [H] | 4.555
- C-H: C=C([C]=CO)S(C)(=O)=O + hydrogen atom, [H] | 4.679
- C-H: C=C(C=[C]O)S(C)(=O)=O + hydrogen atom, [H] | 4.744
- C-H: [CH]=C(C=CO)S(C)(=O)=O + hydrogen atom, [H] | 4.870
- C-O: [CH]=CC(=C)S(C)(=O)=O + hydroxyl radical, [OH] | 4.984
- C-C: C=[C]S(C)(=O)=O + [CH]=CO | 5.278

C=C(C=COC)C1CO1

- C-O: C=C(C=C[O])C1CO1 + methyl radical, [CH3] | 2.397
- C-H: C=C(C=COC)[C]1CO1 + hydrogen atom, [H] | 4.156
- C-H: [CH2]OC=CC(=C)C1CO1 + hydrogen atom, [H] | 4.265
- C-C: C=[C]C=COC + [CH]1CO1 | 4.323
- C-O: [CH]=CC(=C)C1CO1 + methoxy radical, C[O] | 4.354
- C-H: C=C([C]=COC)C1CO1 + hydrogen atom, [H] | 4.510
- C-H: C=C(C=COC)C1[CH]O1 + hydrogen atom, [H] | 4.538
- C-H: C=C(C=[C]OC)C1CO1 + hydrogen atom, [H] | 4.726
- C-H: [CH]=C(C=COC)C1CO1 + hydrogen atom, [H] | 4.910
- C-C: C=[C]C1CO1 + [CH]=COC | 4.988

C=C(C=CP(C)C)CO

- C-P: C=C(C=C[P]C)CO + methyl radical, [CH3] | 2.954
- C-O: [CH2]C(=C)C=CP(C)C + hydroxyl radical, [OH] | 3.553
- C-H: C=C([CH]O)C=CP(C)C + hydrogen atom, [H] | 3.595
- C-P: [CH]=CC(=C)CO + C[P]C | 3.668
- C-C: C=[C]C=CP(C)C + [CH2]O | 3.771
- C-H: [CH2]P(C)C=CC(=C)CO + hydrogen atom, [H] | 4.239
- C-H: C=C(C=[C]P(C)C)CO + hydrogen atom, [H] | 4.394
- C-H: C=C([C]=CP(C)C)CO + hydrogen atom, [H] | 4.398
- O-H: C=C(C=CP(C)C)C[O] + hydrogen atom, [H] | 4.555
- C-H: [CH]=C(C=CP(C)C)CO + hydrogen atom, [H] | 4.884
- C-C: C=[C]CO + [CH]=CP(C)C | 4.908

C=C(C=CS)CC#N

- S-H: C=C(C=C[S])CC#N + hydrogen atom, [H] | 3.396
- C-C: C=[C]C=CS + [CH2]C#N | 3.498
- C-H: C=C([CH]C#N)C=CS + hydrogen atom, [H] | 3.661
- C-S: [CH]=CC(=C)CC#N + sulfanyl radical, [SH] | 3.740
- C-H: C=C([C]=CS)CC#N + hydrogen atom, [H] | 4.520
- C-H: C=C(C=[C]S)CC#N + hydrogen atom, [H] | 4.586
- C-C: [CH2]C(=C)C=CS + [C]#N | 4.718
- C-H: [CH]=C(C=CS)CC#N + hydrogen atom, [H] | 4.914
- C-C: C=[C]CC#N + [CH]=CS | 5.012

C=C(C=CS)CCl

- C-Cl: [CH2]C(=C)C=CS + chlorine atom, [Cl] | 3.134
- S-H: C=C(C=C[S])CCl + hydrogen atom, [H] | 3.387
- C-C: C=[C]C=CS + [CH2]Cl | 3.714
- C-H: C=C([CH]Cl)C=CS + hydrogen atom, [H] | 3.786
- C-S: [CH]=CC(=C)CCl + sulfanyl radical, [SH] | 3.787
- C-H: C=C([C]=CS)CCl + hydrogen atom, [H] | 4.484
- C-H: C=C(C=[C]S)CCl + hydrogen atom, [H] | 4.544
- C-H: [CH]=C(C=CS)CCl + hydrogen atom, [H] | 4.901
- C-C: C=[C]CCl + [CH]=CS | 4.915

C=C(C=CSC)CF

- C-S: C=C(C=C[S])CF + methyl radical, [CH3] | 2.798
- C-S: [CH]=CC(=C)CF + C[S] | 3.678
- C-H: C=C([CH]F)C=CSC + hydrogen atom, [H] | 3.809
- C-C: C=[C]C=CSC + [CH2]F | 3.879
- C-H: [CH2]SC=CC(=C)CF + hydrogen atom, [H] | 4.069
- C-F: [CH2]C(=C)C=CSC + fluorine atom, [F] | 4.340
- C-H: C=C(C=[C]SC)CF + hydrogen atom, [H] | 4.486
- C-H: C=C([C]=CSC)CF + hydrogen atom, [H] | 4.510
- C-H: [CH]=C(C=CSC)CF + hydrogen atom, [H] | 4.904
- C-C: C=[C]CF + [CH]=CSC | 5.003

C=C(Cl)C=CC(F)F

- C-H: C=C(Cl)C=C[C](F)F + hydrogen atom, [H] | 3.666
- C-Cl: C=[C]C=CC(F)F + chlorine atom, [Cl] | 3.721
- C-F: C=C(Cl)C=C[CH]F + fluorine atom, [F] | 4.315
- C-H: C=C(Cl)[C]=CC(F)F + hydrogen atom, [H] | 4.580
- C-C: [CH]=CC(=C)Cl + F[CH]F | 4.596
- C-H: [CH]=C(Cl)C=CC(F)F + hydrogen atom, [H] | 4.895
- C-H: C=C(Cl)C=[C]C(F)F + hydrogen atom, [H] | 4.943
- C-C: C=[C]Cl + [CH]=CC(F)F | 4.976